Distorted molecules: calculated positions (Å) and forces (eV/Å, ±0.009); atoms in the order of the SMILES, hydrogens last

C/N=C/C=C/C(=O)OC

Energy above the relaxed shape: 9.783 eV

atom x y z Fx Fy Fz
C1 2.321 -3.506 -0.748 -10.114 -4.695 0.882
N2 0.952 -2.834 -0.568 3.061 2.878 0.126
C3 1.175 -1.551 -0.336 -7.050 -3.237 0.451
C4 -0.119 -0.674 -0.028 2.508 -23.008 -4.806
C5 -0.019 0.428 0.125 7.364 24.111 4.406
C6 -1.029 1.296 0.277 -14.371 6.248 -1.022
O7 -2.381 1.076 0.087 6.691 -0.789 1.180
O8 -0.900 2.708 0.422 4.318 -2.704 0.813
C9 -1.967 3.503 0.788 6.788 9.196 -17.011
H10 2.254 -4.291 -0.027 0.188 -0.279 1.788
H11 2.127 -4.231 -1.444 0.847 -0.668 -3.494
H12 3.044 -2.986 -0.518 7.530 5.170 0.915
H13 2.069 -1.109 -0.226 3.263 1.606 0.189
H14 -1.030 -1.165 -0.231 -0.952 -0.602 0.211
H15 0.970 1.359 0.331 -1.812 -3.603 -0.826
H16 -1.667 4.745 0.874 0.218 -3.667 0.402
H17 -2.509 3.732 -0.302 0.061 -1.181 3.181
H18 -2.396 3.267 1.488 -8.539 -4.774 12.615

C=CCCN(C=O)Cc1cccs1

Energy above the relaxed shape: 5.340 eV

atom x y z Fx Fy Fz
C1 -0.295 1.557 1.707 1.684 0.445 0.307
C2 -1.393 0.776 1.689 2.027 1.321 0.102
C3 -1.986 0.464 0.364 -1.899 -0.924 0.851
C4 -2.044 -1.121 0.188 2.146 0.749 1.850
N5 -0.567 -1.605 0.134 -5.799 4.809 -7.300
C6 0.121 -2.166 1.045 -1.862 -1.112 1.312
O7 1.204 -2.582 0.808 3.657 -1.399 1.158
C8 -0.027 -1.253 -1.333 8.759 -2.770 7.670
C9 0.994 -0.013 -1.458 -10.685 -6.600 -4.008
C10 1.920 0.172 -0.699 11.638 -1.734 9.414
C11 2.601 1.413 -0.854 0.266 1.788 -0.550
C12 1.869 2.096 -1.800 1.046 4.406 -0.783
S13 0.566 1.216 -2.451 -0.352 2.013 -1.165
H14 0.253 1.880 2.605 -0.792 -0.421 0.079
H15 0.349 1.911 0.847 -1.541 -0.646 0.375
H16 -1.810 0.441 2.658 -0.006 0.092 -0.892
H17 -1.528 1.141 -0.445 -0.839 -1.547 1.024
H18 -3.059 0.683 0.588 0.401 0.365 -1.121
H19 -2.542 -1.351 -0.755 0.119 -0.461 0.268
H20 -2.578 -1.588 1.124 0.967 0.835 -1.878
H21 -0.607 -2.305 1.880 1.132 -0.308 0.703
H22 -0.542 -1.444 -2.105 -5.236 -0.606 -5.027
H23 0.647 -2.345 -1.375 -0.986 3.154 -0.161
H24 2.453 -0.706 0.073 -2.147 2.571 -2.316
H25 3.540 1.865 -0.375 -1.752 -1.115 -0.590
H26 1.970 3.241 -2.129 0.056 -2.900 0.675